## Reaction enthalpies from bond strengths (computed, isolated molecules, 298.15 K, bond dissociation enthalpies in kcal/mol, ±0.5 kcal/mol)

[SiH3]C1COO1 + ClCl (chlorine) → Cl (hydrogen chloride) + [SiH3]C1OOC1Cl: ΔH -32.6 kcal/mol
  broken: H-C in [SiH3]C1COO1 94.4, Cl-Cl in ClCl (chlorine) 57.8
  formed: H-Cl in Cl (hydrogen chloride) 103.0, C-Cl in [SiH3]C1OOC1Cl 81.8

COC(=O)c1coc(NC(C)=O)n1 + ClCl (chlorine) → Cl (hydrogen chloride) + COC(=O)c1coc(NC(=O)CCl)n1: ΔH -23.2 kcal/mol
  broken: H-C in COC(=O)c1coc(NC(C)=O)n1 97.9, Cl-Cl in ClCl (chlorine) 57.8
  formed: H-Cl in Cl (hydrogen chloride) 103.0, C-Cl in COC(=O)c1coc(NC(=O)CCl)n1 75.9